Calculated conformers (isolated molecules, atoms numbered as in the SMILES, hydrogens last, machine-learned potential, ±0.1 kcal/mol)

C=C[C@@H](Cl)S/C=C\C1CC1

conformer: shape | ΔE (kcal/mol)
1: C1-C2-C3-Cl4 -4°; C2-C3-S5-C6 -58°; C3-S5-C6-C7 147°; C6-C7-C8-C9 -152° | 0.00
2: C1-C2-C3-Cl4 -8°; C2-C3-S5-C6 -61°; C3-S5-C6-C7 115°; C6-C7-C8-C9 -145° | 0.35
3: C1-C2-C3-Cl4 -5°; C2-C3-S5-C6 -60°; C3-S5-C6-C7 178°; C6-C7-C8-C9 59° | 1.38
4: C1-C2-C3-Cl4 -4°; C2-C3-S5-C6 -59°; C3-S5-C6-C7 -178°; C6-C7-C8-C9 -128° | 1.43
5: C1-C2-C3-Cl4 119°; C2-C3-S5-C6 176°; C3-S5-C6-C7 -167°; C6-C7-C8-C9 -147° | 1.70

C=C[C@@H](Cl)S/C=C\C=O

1: C1-C2-C3-Cl4 -5°; C2-C3-S5-C6 -60°; C3-S5-C6-C7 178°; C6-C7-C8-O9 0° | 0.00
2: C1-C2-C3-Cl4 -5°; C2-C3-S5-C6 -60°; C3-S5-C6-C7 178°; C6-C7-C8-O9 -180° | 1.93
3: C1-C2-C3-Cl4 120°; C2-C3-S5-C6 180°; C3-S5-C6-C7 -163°; C6-C7-C8-O9 -178° | 2.26
4: C1-C2-C3-Cl4 117°; C2-C3-S5-C6 -64°; C3-S5-C6-C7 157°; C6-C7-C8-O9 177° | 2.58
5: C1-C2-C3-Cl4 124°; C2-C3-S5-C6 63°; C3-S5-C6-C7 165°; C6-C7-C8-O9 178° | 2.62

C=C[C@@H](Cl)S/C=C/P(C)C

1: C1-C2-C3-Cl4 117°; C2-C3-S5-C6 175°; C3-S5-C6-C7 -167°; C6-C7-P8-C9 123° | 0.00
2: C1-C2-C3-Cl4 117°; C2-C3-S5-C6 -61°; C3-S5-C6-C7 154°; C6-C7-P8-C9 -122° | 0.14
3: C1-C2-C3-Cl4 -8°; C2-C3-S5-C6 165°; C3-S5-C6-C7 -168°; C6-C7-P8-C9 125° | 0.17
4: C1-C2-C3-Cl4 124°; C2-C3-S5-C6 66°; C3-S5-C6-C7 162°; C6-C7-P8-C9 138° | 0.25
5: C1-C2-C3-Cl4 123°; C2-C3-S5-C6 65°; C3-S5-C6-C7 -163°; C6-C7-P8-C9 -130° | 0.45

C=C[C@@H](Cl)S/C=C/S(C)(=O)=O

1: C1-C2-C3-Cl4 -8°; C2-C3-S5-C6 -59°; C3-S5-C6-C7 -179°; C6-C7-S8-C9 -112° | 0.00
2: C1-C2-C3-Cl4 -8°; C2-C3-S5-C6 -60°; C3-S5-C6-C7 -177°; C6-C7-S8-C9 112° | 0.39
3: C1-C2-C3-Cl4 126°; C2-C3-S5-C6 62°; C3-S5-C6-C7 172°; C6-C7-S8-C9 -110° | 0.45
4: C1-C2-C3-Cl4 -7°; C2-C3-S5-C6 166°; C3-S5-C6-C7 173°; C6-C7-S8-C9 111° | 0.60

C=C[C@@H](Cl)S/C=C\S(C)(=O)=O

1: C1-C2-C3-Cl4 -5°; C2-C3-S5-C6 -60°; C3-S5-C6-C7 173°; C6-C7-S8-C9 -101° | 0.00
2: C1-C2-C3-Cl4 -5°; C2-C3-S5-C6 -60°; C3-S5-C6-C7 169°; C6-C7-S8-C9 -91° | 0.01
3: C1-C2-C3-Cl4 -7°; C2-C3-S5-C6 167°; C3-S5-C6-C7 170°; C6-C7-S8-C9 -88° | 0.27
4: C1-C2-C3-Cl4 116°; C2-C3-S5-C6 -68°; C3-S5-C6-C7 -175°; C6-C7-S8-C9 93° | 0.95
5: C1-C2-C3-Cl4 118°; C2-C3-S5-C6 -67°; C3-S5-C6-C7 -173°; C6-C7-S8-C9 90° | 0.97

C=C[C@@H](Cl)S/C=C/[Si](C)(C)C

1: C1-C2-C3-Cl4 -6°; C2-C3-S5-C6 -60°; C3-S5-C6-C7 -180°; C6-C7-Si8-C9 -120° | 0.00
2: C1-C2-C3-Cl4 119°; C2-C3-S5-C6 177°; C3-S5-C6-C7 -157°; C6-C7-Si8-C9 -120° | 0.31
3: C1-C2-C3-Cl4 118°; C2-C3-S5-C6 175°; C3-S5-C6-C7 -179°; C6-C7-Si8-C9 118° | 0.38
4: C1-C2-C3-Cl4 116°; C2-C3-S5-C6 -61°; C3-S5-C6-C7 154°; C6-C7-Si8-C9 124° | 0.54